# Geometry (computed, isolated molecules, Å, at the energy minimum)

29
C11H18
C -0.62 -1.65 -2.69
H -3.06 -0.70 -1.03
H -0.44 2.36 2.56
H 2.40 1.89 0.17
H 0.28 -1.03 -2.63
H -0.42 -2.50 -3.34
H -0.54 -0.19 2.59
H 1.43 1.04 3.67
H 2.35 0.12 0.15
H -1.54 0.21 -1.04
H 0.42 -2.90 -0.09
C 0.05 -0.14 1.68
C 0.13 2.32 1.62
C -0.21 -2.02 -0.13
H -1.80 -2.82 -1.30
C -1.18 -1.93 -1.27
H 1.06 1.05 -0.62
C 1.74 1.02 0.23
C -2.05 -0.67 -1.43
C -0.07 -1.10 0.79
H -0.58 2.36 0.80
H -1.74 0.13 -3.53
C 1.96 1.03 2.72
C -1.87 -0.79 -2.96
H -2.66 -1.38 -3.41
H 0.77 3.21 1.58
C 0.98 1.05 1.55
H 2.61 1.91 2.69
H 2.59 0.14 2.68
SMILES: CC(C)(C)C=C=CC1CCC1

21
C8H12O
H -1.13 1.34 0.91
C -1.68 0.31 -1.58
O 3.80 1.17 2.56
C 3.04 0.64 1.78
C 1.43 0.72 -0.02
H -1.59 1.40 -1.59
C 0.64 0.03 -0.79
H -0.36 -2.28 0.29
H 2.36 2.45 0.74
H -0.66 -2.24 -1.45
H 2.90 -0.46 1.78
C -0.97 -1.82 -0.49
H 1.03 -0.34 -1.73
H -2.27 0.00 1.07
C -0.81 -0.30 -0.48
H -2.01 -2.09 -0.33
H -1.39 -0.06 -2.56
C 2.25 1.37 0.78
C -1.23 0.25 0.87
H -0.62 -0.17 1.68
H -2.73 0.06 -1.42
SMILES: CC(C)(C)C=C=CC=O

23
C9H13N
H 1.24 2.95 2.73
C -0.01 -0.25 -2.40
C 0.73 0.96 2.08
C 0.30 -2.41 -1.17
H 1.28 -2.56 -1.63
H 0.47 2.88 1.15
H -1.39 -1.20 0.63
C -1.37 -0.73 -0.36
C 0.47 2.45 2.15
H -1.61 0.32 -0.24
H 0.97 -0.36 -2.88
C -0.01 -0.92 -1.02
C 0.92 0.33 0.95
C 1.09 -0.29 -0.19
H -0.75 -0.72 -3.04
H -0.24 0.81 -2.32
H -2.14 -1.20 -0.97
H 0.76 0.42 3.02
H 2.10 -0.37 -0.59
H -0.45 -2.88 -1.80
C -0.82 2.73 2.78
N -1.84 2.94 3.29
H 0.30 -2.90 -0.20
SMILES: CC(C)(C)C=C=CCC#N

24
C8H15N
H 1.86 0.45 -1.99
H 1.10 -0.90 2.33
C 0.04 0.98 -0.98
C -0.19 -2.45 2.17
C 1.15 -0.01 -1.31
H 1.68 -0.32 -0.42
H -0.13 2.93 -0.03
C 0.64 2.21 -0.29
H -0.91 -2.95 2.82
H -0.27 -0.67 3.14
C -0.98 0.37 -0.04
H -1.38 -2.88 0.34
H 1.35 2.71 -0.96
N 0.42 -1.37 2.91
H 0.74 -0.90 -1.79
H -1.10 0.55 -2.77
H 0.58 -3.19 1.94
C -0.96 -0.86 0.41
H 0.03 1.91 -2.93
H -1.80 1.02 0.25
C -0.67 1.42 -2.26
C -0.90 -2.08 0.89
H 1.17 1.93 0.62
H -1.48 2.12 -2.04
SMILES: CC(C)(C)C=C=CCN

30
C13H16O
C 2.86 -0.41 1.07
C -0.29 1.11 -2.02
H -0.71 0.53 -2.84
H 2.60 -1.22 -0.92
C 1.22 -2.06 0.48
H -2.34 2.91 -1.68
C -1.64 -0.16 -0.32
H -0.42 3.02 -0.05
C -0.51 -2.41 -1.03
H -1.36 2.09 1.12
H 2.87 0.20 3.13
H -0.05 2.10 -2.38
C 0.76 -2.10 1.79
O 0.66 -2.89 -0.47
H -3.29 1.97 -0.53
H -0.87 -3.07 -1.80
H -2.39 -0.16 0.47
C 2.27 -1.22 0.11
C 1.36 -1.28 2.74
H 0.63 0.62 -1.69
C -2.57 1.90 -1.34
H -3.02 1.35 -2.16
C 2.41 -0.43 2.38
H 3.67 0.24 0.79
H 1.01 -1.30 3.76
C -1.10 -1.29 -0.69
H -0.05 -2.76 2.05
H 0.25 1.52 0.64
C -0.67 2.01 0.28
C -1.29 1.21 -0.87
SMILES: CC(C)(C)C=C=COc1ccccc1

22
C7H14Si
C -1.44 1.18 1.76
H -0.48 -1.29 2.50
C -0.99 -1.27 1.53
C -1.53 0.10 -0.49
C 0.65 0.39 0.72
H 2.26 -1.90 -1.73
H 1.97 1.78 -1.96
H -1.44 1.07 -0.98
H -2.59 -0.12 -0.35
H 1.23 0.41 1.63
C 1.88 0.78 -1.56
Si 2.57 -0.68 -2.48
C -0.83 0.10 0.87
H 4.03 -0.55 -2.64
H 1.97 -0.76 -3.83
H -0.95 1.20 2.74
H -1.34 2.16 1.31
H -2.50 0.98 1.93
H -0.58 -2.05 0.90
H -1.11 -0.66 -1.14
C 1.27 0.61 -0.42
H -2.05 -1.48 1.71
SMILES: CC(C)(C)C=C=C[SiH3]